Enthalpies of homolysis, calculated (gas phase, 298.15 K, some bonds left out, from a machine-learned potential, ±0.018 eV)

CC#CCOOC:

bond	radicals formed	enthalpy of homolysis (eV)
O-O	CC#CC[O] + methoxy radical (C[O])	1.695
C-O	[CH2]C#CC + CO[O]	2.388
C-O	CC#CCO[O] + methyl radical ([CH3])	2.933
C-H	[CH2]C#CCOOC + hydrogen atom ([H])	3.951
C-C	methyl radical ([CH3]) + [C]#CCOOC	5.459

CCOOC:

bond	radicals formed	enthalpy of homolysis (eV)
O-O	CC[O] + methoxy radical (C[O])	1.658
C-O	CCO[O] + methyl radical ([CH3])	2.869
C-O	ethyl radical ([CH2]C) + CO[O]	2.974
C-H	[CH2]COOC + hydrogen atom ([H])	4.455